**Vibrations of C1CC[C@@H]2CCC[C@@]2(Nc2nn[nH]n2)CC1, C11H19N5 (calculated, isolated molecules, harmonic)**

Vibrational wavenumbers, cm⁻¹: 43, 59, 99, 104, 144, 165, 182, 207, 256, 287, 316, 336, 358, 396, 436, 473, 498, 517, 518, 528, 622, 665, 713, 744, 755, 777, 792, 815, 819, 858, 898, 914, 925, 950, 970, 1011, 1026, 1032, 1039, 1049, 1063, 1088, 1112, 1117, 1127, 1137, 1162, 1174, 1178, 1192, 1231, 1236, 1256, 1266, 1268, 1276, 1287, 1305, 1316, 1335, 1340, 1346, 1355, 1371, 1383, 1384, 1399, 1403, 1413, 1460, 1486, 1491, 1493, 1498, 1500, 1504, 1516, 1519, 1552, 1616, 2998, 3014, 3019, 3024, 3030, 3036, 3045, 3050, 3054, 3060, 3070, 3070, 3075, 3083, 3091, 3114, 3128, 3616, 3672
Zero-point energy: 194.0 kcal/mol
Entropy at 298.15 K (vibrations below 60 cm^-1 counted as 60): 486.6 J/(mol K)
Rotational constants (GHz): 0.799, 0.458, 0.361